Distorted molecules: calculated positions (Å) and forces (eV/Å, ±0.009); atoms in the order of the SMILES, hydrogens last

## CS(=O)(=O)C(=O)/C=C\[C@@H](O)CC#N

Energy above the relaxed shape: 3.680 eV

atom	x (Å)	y (Å)	z (Å)	Fx (eV/Å)	Fy (eV/Å)	Fz (eV/Å)
C1	-2.364	-0.781	-2.836	-2.989	-7.933	3.049
S2	-0.940	-1.651	-2.275	4.104	6.868	-2.826
O3	0.062	-1.438	-3.327	-0.979	-0.223	1.412
O4	-1.186	-2.918	-1.863	-1.684	-5.582	2.040
C5	-0.209	-0.662	-0.743	-10.967	7.376	-1.210
O6	-0.922	0.447	-0.235	2.919	-5.623	-3.153
C7	0.910	-1.056	-0.248	6.314	-1.542	2.722
C8	1.381	-0.534	0.942	0.418	-2.477	0.255
C9	0.651	0.395	1.884	4.937	-0.228	-2.038
O10	1.296	0.092	3.097	-2.926	3.498	3.007
C11	1.100	1.777	1.302	1.453	0.657	4.316
C12	0.710	2.798	2.312	-0.701	-0.830	-1.868
N13	0.210	3.529	3.042	-0.141	0.718	1.023
H14	-2.199	0.124	-3.040	1.597	6.985	-1.701
H15	-3.075	-0.869	-1.965	0.440	0.279	-0.976
H16	-2.788	-1.380	-3.680	0.602	0.503	0.660
H17	1.435	-1.764	-0.882	0.514	-0.136	0.578
H18	2.315	-0.999	1.426	-1.342	1.010	-1.018
H19	-0.374	0.340	1.798	-2.287	-0.339	0.326
H20	0.829	0.816	3.756	1.999	-2.795	-1.862
H21	0.716	1.905	0.371	-1.396	0.777	-2.439
H22	2.180	1.953	1.290	0.112	-0.962	-0.299

## COc1ccc(/C=C\[C@@H]2C[C@H]2Cl)cc1

Energy above the relaxed shape: 0.323 eV

atom	x (Å)	y (Å)	z (Å)	Fx (eV/Å)	Fy (eV/Å)	Fz (eV/Å)
C1	0.115	-0.531	4.513	-0.013	-0.029	0.000
O2	-0.634	0.505	3.909	-0.001	-0.001	0.021
C3	-0.737	0.481	2.555	0.017	-0.001	-0.023
C4	-0.151	-0.479	1.736	-0.003	-0.006	0.007
C5	-0.319	-0.404	0.355	-0.011	0.027	-0.037
C6	-1.063	0.618	-0.235	0.009	-0.027	0.021
C7	-1.270	0.724	-1.684	-0.005	0.003	0.008
C8	-0.402	0.399	-2.654	-0.061	-0.172	0.000
C9	0.981	-0.069	-2.453	0.092	1.079	0.859
C10	1.920	-0.182	-3.632	1.061	1.168	-0.335
C11	1.465	-1.355	-2.934	-3.546	-3.790	-2.317
Cl12	2.468	-2.408	-2.021	0.641	-0.143	0.526
C13	-1.666	1.557	0.615	-0.007	0.017	-0.010
C14	-1.502	1.501	1.985	-0.014	0.002	0.011
H15	-0.326	-1.508	4.306	0.006	0.019	0.005
H16	0.087	-0.339	5.580	-0.007	0.001	-0.001
H17	1.151	-0.523	4.170	0.014	0.008	-0.009
H18	0.425	-1.292	2.150	0.005	-0.004	0.007
H19	0.119	-1.176	-0.263	-0.008	-0.001	0.012
H20	-2.228	1.131	-1.989	0.018	0.007	-0.002
H21	-0.725	0.516	-3.683	0.023	-0.008	0.008
H22	1.446	0.197	-1.515	0.005	0.328	0.014
H23	2.959	0.058	-3.463	-0.009	0.319	-0.031
H24	1.536	0.066	-4.612	0.003	-0.211	0.014
H25	0.656	-2.009	-3.506	1.779	1.428	1.260
H26	-2.266	2.349	0.186	0.004	-0.005	-0.001
H27	-1.960	2.231	2.637	0.004	-0.005	-0.006